Calculated deprotonation enthalpies (gas phase, 298.15 K, ±1.9 kJ/mol):

CP(C)C(=O)C1CO1:

| ion formed | atom | deprotonation enthalpy (kJ/mol) |
| --- | --- | --- |
| CP(C)C(=O)[C-]1CO1 | C | 1540 |

C=CC(C=O)B(O)O:

| ion formed | atom | deprotonation enthalpy (kJ/mol) |
| --- | --- | --- |
| C=C[C-](C=O)B(O)O | C | 1383 |
| C=CC(C=O)B([O-])O | O | 1462 |

NCCC(N)=O:

| ion formed | atom | deprotonation enthalpy (kJ/mol) |
| --- | --- | --- |
| [NH-]C(=O)CCN | N | 1498 |
| NC[CH-]C(N)=O | C | 1557 |

CC(=O)CN(C)C:

| ion formed | atom | deprotonation enthalpy (kJ/mol) |
| --- | --- | --- |
| CC(=O)[CH-]N(C)C | C | 1529 |
| [CH2-]C(=O)CN(C)C | C | 1531 |

C#CNC(N)=S:

| ion formed | atom | deprotonation enthalpy (kJ/mol) |
| --- | --- | --- |
| C#C[N-]C(N)=S | N | 1399 |
| C#CNC([NH-])=S | N | 1429 |
| [C-]#CNC(N)=S | C | 1499 |

CSc1nccc(N)n1:

| ion formed | atom | deprotonation enthalpy (kJ/mol) |
| --- | --- | --- |
| CSc1nccc([NH-])n1 | N | 1461 |

O=COCCCCO:

| ion formed | atom | deprotonation enthalpy (kJ/mol) |
| --- | --- | --- |
| O=COCCCC[O-] | O | 1530 |

[O-][N+]#CCCl:

| ion formed | atom | deprotonation enthalpy (kJ/mol) |
| --- | --- | --- |
| [O-][N+]#C[CH-]Cl | C | 1501 |